**Acidities of C1CNC2COCNC2C1 (calculated, gas phase, 298.15 K, from a machine-learned potential, ±0.5 kcal/mol)**

| ion formed | atom | deprotonation enthalpy (kcal/mol) |
| --- | --- | --- |
| C1CNC2COC[N-]C2C1 | N | 377.8 |
| C1C[N-]C2COCNC2C1 | N | 383.7 |